## Reaction energies, computed (gas phase, 298.15 K, machine-learned potential, ±0.6 kcal/mol)

| reaction | type | heat of reaction (kcal/mol) |
| --- | --- | --- |
| OCC1C2CCCC12 + ClCl → OCC1(Cl)C2CCCC21 + Cl | chlorination of a saturated carbon | -29.6 |
| OCC1C2CCCC12 + [H][H] → OCC1CCCCC1 | opening of the three-membered ring with hydrogen | -37.6 |
| OCC1C2CCCC12 → C=C1C2CCCC12 + O | loss of water | 18.1 |
| OCC1C2CCCC12 + [H][H] → OCCC1CCCC1 | opening of the three-membered ring with hydrogen | -31.4 |
| OCC1C2CCCC12 + ClCl → OCC1C2CCCC12Cl + Cl | chlorination of a saturated carbon | -31.0 |
| OCC1C2CCCC12 → O=CC1C2CCCC12 + [H][H] | loss of hydrogen from the alcohol | 14.2 |
| OCC1C2CCCC12 + C → CC1C2CCCC12 + CO | exchange of groups with methane | 6.3 |
| O=S1(=O)C=CCC1 + BrBr → O=S1(=O)CCC(Br)C1Br | addition of bromine to the C=C bond | -22.5 |
| O=S1(=O)C=CCC1 + ClCl → O=S1(=O)C=CCC1Cl + Cl | chlorination of a saturated carbon | -24.3 |
| O=S1(=O)C=CCC1 + Br → O=S1(=O)CCC(Br)C1 | addition of hydrogen bromide to the C=C bond | -16.2 |
| O=S1(=O)C=CCC1 + Br → O=S1(=O)CCCC1Br | addition of hydrogen bromide to the C=C bond | -13.5 |
| O=S1(=O)C=CCC1 + [H][H] → O=S1(=O)CCCC1 | hydrogenation of the C=C bond | -30.0 |
| O=S1(=O)C=CCC1 + Cl → O=S1(=O)CCCC1Cl | addition of hydrogen chloride to the C=C bond | -11.5 |
| O=S1(=O)C=CCC1 + Cl → O=S1(=O)CCC(Cl)C1 | addition of hydrogen chloride to the C=C bond | -14.3 |
| O=S1(=O)C=CCC1 + O → O=S1(=O)CCCC1O | addition of water to the C=C bond | -12.0 |
| O=S1(=O)CCC=C1CF + O → O=S1(=O)CCCC1(O)CF | addition of water to the C=C bond | -12.7 |
| O=S1(=O)CCC=C1CF + Br → O=S1(=O)CCC(Br)C1CF | addition of hydrogen bromide to the C=C bond | -15.1 |
| O=S1(=O)CCC=C1CF + C → CC1=CCCS1(=O)=O + CF | exchange of groups with methane | 1.9 |
| O=S1(=O)CCC=C1CF + BrBr → O=S1(=O)CCC(Br)C1(Br)CF | addition of bromine to the C=C bond | -21.9 |
| O=S1(=O)CCC=C1CF + ClCl → O=S1(=O)CC(Cl)C=C1CF + Cl | chlorination of a saturated carbon | -26.8 |
| O=S1(=O)CCC=C1CF + O → O=S1(=O)CCC(O)C1CF | addition of water to the C=C bond | -10.8 |
| O=S1(=O)CCC=C1CF + Cl → O=S1(=O)CCC(Cl)C1CF | addition of hydrogen chloride to the C=C bond | -13.0 |
| O=S1(=O)CCC=C1CF + [H][H] → O=S1(=O)CCCC1CF | hydrogenation of the C=C bond | -29.1 |
| O=S1(=O)CCC=C1CO + BrBr → O=S1(=O)CCC(Br)C1(Br)CO | addition of bromine to the C=C bond | -24.5 |
| O=S1(=O)CCC=C1CO + ClCl → O=S1(=O)CC(Cl)C=C1CO + Cl | chlorination of a saturated carbon | -26.8 |
| O=S1(=O)CCC=C1CO + [H][H] → O=S1(=O)CCCC1CO | hydrogenation of the C=C bond | -30.7 |
| O=S1(=O)CCC=C1CO + Cl → O=S1(=O)CCCC1(Cl)CO | addition of hydrogen chloride to the C=C bond | -13.3 |
| O=S1(=O)CCC=C1CO + Br → O=S1(=O)CCC(Br)C1CO | addition of hydrogen bromide to the C=C bond | -17.7 |
| O=S1(=O)CCC=C1CO + O → O=S1(=O)CCCC1(O)CO | addition of water to the C=C bond | -14.7 |
| O=S1(=O)CCC=C1CO + Cl → O=S1(=O)CCC(Cl)C1CO | addition of hydrogen chloride to the C=C bond | -13.8 |
| O=S1(=O)CCC=C1CO + Br → O=S1(=O)CCCC1(Br)CO | addition of hydrogen bromide to the C=C bond | -15.0 |
| O=S1(=O)CCC=C1F + Br → O=S1(=O)CCC(Br)C1F | addition of hydrogen bromide to the C=C bond | -17.3 |
| O=S1(=O)CCC=C1F + [H][H] → O=S1(=O)CCCC1F | hydrogenation of the C=C bond | -33.2 |
| O=S1(=O)CCC=C1F + O → O=S1(=O)CCCC1(O)F | addition of water to the C=C bond | -24.2 |
| O=S1(=O)CCC=C1F + Cl → O=S1(=O)CCCC1(F)Cl | addition of hydrogen chloride to the C=C bond | -15.9 |
| O=S1(=O)CCC=C1F + ClCl → O=S1(=O)CC(Cl)C=C1F + Cl | chlorination of a saturated carbon | -26.7 |
| O=S1(=O)CCC=C1F + ClCl → O=S1(=O)C(F)=CCC1Cl + Cl | chlorination of a saturated carbon | -23.7 |
| O=S1(=O)CCC=C1F + BrBr → O=S1(=O)CCC(Br)C1(F)Br | addition of bromine to the C=C bond | -24.8 |
| O=S1(=O)CCC=C1F + Cl → O=S1(=O)CCC(Cl)C1F | addition of hydrogen chloride to the C=C bond | -15.5 |
| O=S1(=O)CCC=C1S + BrBr → O=S1(=O)CCC(Br)C1(S)Br | addition of bromine to the C=C bond | -19.5 |
| O=S1(=O)CCC=C1S + Br → O=S1(=O)CCC(Br)C1S | addition of hydrogen bromide to the C=C bond | -13.1 |
| O=S1(=O)CCC=C1S + ClCl → O=S1(=O)C(S)=CCC1Cl + Cl | chlorination of a saturated carbon | -24.2 |
| O=S1(=O)CCC=C1S + O → O=S1(=O)CCCC1(O)S | addition of water to the C=C bond | -11.0 |
| O=S1(=O)CCC=C1S + [H][H] → O=S1(=O)CCCC1S | hydrogenation of the C=C bond | -27.3 |
| O=S1(=O)CCC=C1S + Cl → O=S1(=O)CCCC1(S)Cl | addition of hydrogen chloride to the C=C bond | -8.3 |
| O=S1(=O)CCC=C1S + Br → O=S1(=O)CCCC1(S)Br | addition of hydrogen bromide to the C=C bond | -10.4 |
| O=S1(=O)CCC=C1S + ClCl → O=S1(=O)CC(Cl)C=C1S + Cl | chlorination of a saturated carbon | -27.1 |